Isomers of C9H11O3P (calculated, gas phase, 298.15 K, from a machine-learned potential, ±2 kJ/mol):

isomer: enthalpy above the lowest of these (kJ/mol)
CP(C)(=O)c1cccc(C(=O)O)c1: 0
O=C(O)CC[P@@H]Oc1ccccc1: 158
COC(=O)C[P@@H]Oc1ccccc1: 197
CC(=O)OC[P@@H]Oc1ccccc1: 199
O=C(O)C[P@@H]COc1ccccc1: 227
COc1ccc(C[P@@H]C(=O)O)cc1: 231
COC(=O)[P@@H]COc1ccccc1: 288
CP(C)C(=O)CC(=O)c1ccco1: 299